Enthalpies of isomers (computed, isolated molecules, 298.15 K)

C5H9NO5S (±0.2 kcal/mol)

isomer: ΔH relative to the lowest isomer listed (kcal/mol)
CC(=O)O[C@@H](N[S@](C)=O)C(=O)O: 0.0
CC(=O)O[C@@H](N[S@@](C)=O)C(=O)O: 2.4

C10H11N7O (±0.8 kcal/mol)

O=C(N[C@@H]1CNc2[nH]cnc2C1)c1ccnnn1: 0.0
C#C[C@@H]1CN[C@H](Nc2nnc(NO)c(C#N)n2)C1: 73.2

C6H12O2S (±0.19 kcal/mol)

C=C[C@@H](CO)C[S@@](C)=O: 0.0
C=C[C@@H](CO)C[S@](C)=O: 0.0